A distorted molecule: computed positions (Å) and forces (kcal/mol/Å, ±0.2); atoms in the order of the SMILES, hydrogens last

**C/N=C\OC(F)(F)F**

Energy above the relaxed shape: 89.4 kcal/mol

atom	x (Å)	y (Å)	z (Å)	Fx (kcal/mol/Å)	Fy (kcal/mol/Å)	Fz (kcal/mol/Å)
C1	-1.213	1.684	-0.896	175.7	104.1	12.0
N2	0.321	1.179	-1.154	15.8	-55.0	33.7
C3	0.810	0.150	-0.558	4.4	2.5	-34.8
O4	-0.065	-0.592	0.437	-98.5	251.9	-102.4
C5	0.381	-1.443	1.102	104.4	-117.9	238.6
F6	1.639	-1.265	1.834	-27.5	36.4	-17.5
F7	0.695	-2.361	0.386	53.8	-189.1	-109.2
F8	-0.361	-1.981	2.149	-13.4	33.9	-29.4
H9	-1.045	2.084	0.111	-23.4	-4.1	-3.5
H10	-1.625	0.806	-0.968	-83.7	-91.0	-15.9
H11	-1.131	2.521	-1.626	-33.6	-25.5	9.1
H12	1.868	-0.507	-0.787	-73.9	53.7	19.2